Bond dissociation enthalpies, computed (isolated molecules, 298.15 K, ±0.4 kcal/mol)

CC(=O)COC(C)=S

bond	radicals formed	bond dissociation enthalpy (kcal/mol)
C-C	methyl radical, [CH3] + CC(=S)OC[C]=O	85.7
C-C	acetyl radical, C[C]=O + [CH2]OC(C)=S	81.3
C-O	[CH2]C(C)=O + CC([O])=S	56.9
C-O	CC(=O)C[O] + C[C]=S	94.2
C-C	CC(=O)CO[C]=S + methyl radical, [CH3]	91.5
C-H	[CH2]C(=O)COC(C)=S + hydrogen atom, [H]	96.5
C-H	CC(=O)[CH]OC(C)=S + hydrogen atom, [H]	90.2
C-H	[CH2]C(=S)OCC(C)=O + hydrogen atom, [H]	91.5

CCC(C)(N)O

bond	radicals formed	bond dissociation enthalpy (kcal/mol)
C-C	methyl radical, [CH3] + [CH2]C(C)(N)O	90.1
C-C	ethyl radical, [CH2]C + C[C](N)O	84.8
C-C	CC[C](N)O + methyl radical, [CH3]	86.0
C-N	CC[C](C)O + amino radical, [NH2]	88.1
C-O	CC[C](C)N + hydroxyl radical, [OH]	94.7
C-H	[CH2]CC(C)(N)O + hydrogen atom, [H]	101.0
C-H	C[CH]C(C)(N)O + hydrogen atom, [H]	98.9
C-H	[CH2]C(N)(O)CC + hydrogen atom, [H]	102.6
N-H	CCC(C)([NH])O + hydrogen atom, [H]	101.7
O-H	CCC(C)(N)[O] + hydrogen atom, [H]	104.7

CC(C)(F)CN

bond	radicals formed	bond dissociation enthalpy (kcal/mol)
C-C	methyl radical, [CH3] + C[C](F)CN	91.6
C-F	C[C](C)CN + fluorine atom, [F]	117.3
C-C	C[C](C)F + [CH2]N	83.4
C-N	[CH2]C(C)(C)F + amino radical, [NH2]	87.6
C-H	[CH2]C(C)(F)CN + hydrogen atom, [H]	103.2
C-H	CC(C)(F)[CH]N + hydrogen atom, [H]	92.2
N-H	CC(C)(F)C[NH] + hydrogen atom, [H]	99.7

mercaptoacetylene, C#CS

bond	radicals formed	bond dissociation enthalpy (kcal/mol)
C-S	[C]#C + sulfanyl radical, [SH]	107.5
C-H	[C]#CS + hydrogen atom, [H]	124.5
S-H	C#C[S] + hydrogen atom, [H]	77.1

ClC1CCNC1

bond	radicals formed	bond dissociation enthalpy (kcal/mol)
C-Cl	chlorine atom, [Cl] + [CH]1CCNC1	82.8
C-H	Cl[C]1CCNC1 + hydrogen atom, [H]	96.0
C-H	ClC1[CH]CNC1 + hydrogen atom, [H]	97.3
C-H	ClC1C[CH]NC1 + hydrogen atom, [H]	91.1
N-H	ClC1CC[N]C1 + hydrogen atom, [H]	91.3
C-H	ClC1[CH]NCC1 + hydrogen atom, [H]	85.8

NCS(=O)(=O)NCF

bond	radicals formed	bond dissociation enthalpy (kcal/mol)
C-N	amino radical, [NH2] + [CH2]S(=O)(=O)NCF	90.3
C-S	[CH2]N + O=[S](=O)NCF	70.9
N-S	NC[S](=O)=O + [NH]CF	73.3
C-N	[NH]S(=O)(=O)CN + [CH2]F	95.3
C-F	[CH2]NS(=O)(=O)CN + fluorine atom, [F]	113.0
N-H	[NH]CS(=O)(=O)NCF + hydrogen atom, [H]	103.9
C-H	N[CH]S(=O)(=O)NCF + hydrogen atom, [H]	91.3
N-H	NCS(=O)(=O)[N]CF + hydrogen atom, [H]	105.1
C-H	NCS(=O)(=O)N[CH]F + hydrogen atom, [H]	100.9

CN=C(C)Cl

bond	radicals formed	bond dissociation enthalpy (kcal/mol)
C-N	methyl radical, [CH3] + CC(=[N])Cl	79.8
C-C	CN=[C]Cl + methyl radical, [CH3]	94.3
C-Cl	C[C]=NC + chlorine atom, [Cl]	87.3
C-H	[CH2]N=C(C)Cl + hydrogen atom, [H]	89.1
C-H	[CH2]C(Cl)=NC + hydrogen atom, [H]	93.9

N#CC=CP

bond	radicals formed	bond dissociation enthalpy (kcal/mol)
C-C	[C]#N + [CH]=CP	130.5
C-P	[CH]=CC#N + [PH2]	84.5
C-H	N#C[C]=CP + hydrogen atom, [H]	105.1
C-H	N#CC=[C]P + hydrogen atom, [H]	105.6
P-H	N#CC=C[PH] + hydrogen atom, [H]	76.5